# Reaction enthalpies from bond strengths, computed (isolated molecules, 298.15 K, bond dissociation enthalpies in kJ/mol, from a machine-learned potential, ±2 kJ/mol)

CC(C)c1nc[nH]n1 + F (hydrogen fluoride) -> CF (fluoromethane) + CCc1nc[nH]n1: ΔH 64.9 kJ/mol
  broken: C-C in CC(C)c1nc[nH]n1 332.8, F-H in F (hydrogen fluoride) 570.3
  formed: C-F in CF (fluoromethane) 461.5, C-H in CCc1nc[nH]n1 376.7

C=CS(C)(=O)=O + N (ammonia) -> CS(N)(=O)=O + C=C (ethylene): ΔH -7.1 kJ/mol
  broken: S-C in C=CS(C)(=O)=O 334.6, N-H in N (ammonia) 448.6
  formed: S-N in CS(N)(=O)=O 328.2, C-H in C=C (ethylene) 462.1

NCc1cnc(O)nc1 + N (ammonia) -> NN (hydrazine) + Cc1cnc(O)nc1: ΔH 106.5 kJ/mol
  broken: N-C in NCc1cnc(O)nc1 309.9, N-H in N (ammonia) 448.6
  formed: N-N in NN (hydrazine) 273.5, C-H in Cc1cnc(O)nc1 378.5